# Computed acidities (isolated molecules, 298.15 K, machine-learned potential, ±1.8 kJ/mol)

## CO[SiH2]S(C)(=O)=O

ion formed,atom,deprotonation enthalpy (kJ/mol)
[CH2-]S(=O)(=O)[SiH2]OC,C,1504

## CS(=O)CO[SiH3]

ion formed,atom,deprotonation enthalpy (kJ/mol)
CS(=O)[CH-]O[SiH3],C,1556

## CSCO[SiH2]N

ion formed,atom,deprotonation enthalpy (kJ/mol)
CSCO[SiH2][NH-],N,1542